Computed geometry and vibrations (isolated molecules, Å, at the energy minimum):

**C=C[C@H]1C[C@@H](O)C[C@H](Cc2cnncc2OCC)[C@H]1NC(C)C, C18H29N3O2**

Frequencies (harmonic, cm-1): 21, 28, 44, 50, 68, 72, 81, 95, 120, 128, 135, 156, 177, 189, 202, 219, 238, 244, 261, 271, 281, 290, 301, 331, 344, 367, 393, 410, 430, 448, 463, 476, 478, 505, 523, 536, 556, 578, 607, 632, 681, 698, 773, 786, 796, 824, 850, 853, 872, 881, 895, 903, 909, 931, 936, 941, 954, 961, 963, 987, 992, 1014, 1030, 1042, 1057, 1075, 1085, 1089, 1102, 1122, 1128, 1139, 1159, 1171, 1178, 1181, 1196, 1200, 1208, 1225, 1235, 1259, 1275, 1284, 1295, 1298, 1310, 1322, 1330, 1334, 1337, 1349, 1361, 1365, 1374, 1378, 1387, 1399, 1401, 1406, 1412, 1417, 1419, 1426, 1450, 1456, 1482, 1490, 1492, 1493, 1495, 1497, 1501, 1507, 1512, 1518, 1523, 1531, 1600, 1620, 1690, 2936, 2974, 3002, 3015, 3021, 3026, 3029, 3043, 3047, 3048, 3059, 3068, 3093, 3096, 3096, 3099, 3105, 3106, 3115, 3127, 3128, 3129, 3139, 3153, 3170, 3206, 3240, 3498, 3833
Zero-point energy: 286.4 kcal/mol
Entropy at 298.15 K (vibrations below 60 cm^-1 counted as 60): 675.2 J/(mol K)
Rotational constants (GHz): 0.342, 0.186, 0.140

52
C18H29N3O2
C -3.1905 -3.4918 1.2227
C -2.9245 -2.4671 0.4130
C -2.2985 -1.1615 0.8090
C -2.1116 -0.9804 2.3123
C -1.5394 0.3947 2.6190
O -1.2645 0.5552 4.0051
C -0.2269 0.6115 1.8903
C -0.3548 0.4025 0.3812
C -1.1299 1.5350 -0.3179
C -0.2936 2.7720 -0.4262
C -0.4711 3.8862 0.3853
N 0.2775 4.9899 0.3551
N 1.2811 5.0504 -0.5091
C 1.5178 4.0252 -1.3281
C 0.7556 2.8555 -1.3346
O 0.9391 1.8017 -2.1607
C 2.0913 1.7888 -3.0081
C 3.3446 1.4284 -2.2412
C -0.9622 -0.9691 0.0651
N -0.0470 -2.0301 0.4614
C 1.2454 -2.0931 -0.2205
C 1.1702 -1.9803 -1.7422
C 1.9215 -3.3897 0.1917
H -3.6366 -4.3988 0.8408
H -2.9811 -3.4513 2.2826
H -3.1544 -2.5657 -0.6444
H -2.9655 -0.3702 0.4459
H -1.4221 -1.7316 2.6996
H -3.0713 -1.1036 2.8223
H -2.2654 1.1568 2.3069
H -2.0766 0.4018 4.4924
H 0.1487 1.6128 2.1091
H 0.4919 -0.1041 2.2926
H 0.6485 0.4190 -0.0469
H -1.4048 1.2061 -1.3223
H -2.0518 1.7717 0.2134
H -1.2700 3.8987 1.1169
H 2.3583 4.1686 -1.9906
H 1.8647 1.0301 -3.7530
H 2.1851 2.7456 -3.5230
H 3.5712 2.1653 -1.4731
H 3.2226 0.4576 -1.7634
H 4.1921 1.3748 -2.9236
H -1.1820 -0.9952 -1.0136
H -0.5171 -2.9234 0.3654
H 1.8550 -1.2655 0.1544
H 0.7672 -1.0180 -2.0593
H 2.1648 -2.0867 -2.1777
H 0.5357 -2.7697 -2.1508
H 1.9825 -3.4598 1.2761
H 1.3536 -4.2471 -0.1770
H 2.9270 -3.4521 -0.2222

**C=C[C@H]1C[C@H](O)CC[C@H](F)C1, C9H15FO**

Frequencies (harmonic, cm-1): 74, 86, 142, 159, 226, 250, 277, 286, 310, 337, 377, 405, 436, 493, 519, 574, 600, 751, 791, 803, 867, 884, 914, 937, 952, 1001, 1024, 1026, 1046, 1059, 1082, 1086, 1130, 1150, 1189, 1199, 1231, 1241, 1267, 1281, 1320, 1335, 1349, 1360, 1360, 1382, 1398, 1407, 1415, 1424, 1453, 1459, 1483, 1492, 1493, 1511, 1690, 2998, 3002, 3029, 3038, 3042, 3047, 3060, 3079, 3084, 3094, 3096, 3127, 3153, 3240, 3838
Zero-point energy: 144.0 kcal/mol
Entropy at 298.15 K (vibrations below 60 cm^-1 counted as 60): 424.3 J/(mol K)
Rotational constants (GHz): 1.262, 0.972, 0.693

26
C9H15FO
C 0.4316 2.3513 1.2825
C 0.0751 2.0706 0.0295
C 0.6289 0.9765 -0.8431
C 1.5379 -0.0416 -0.1512
C 0.9371 -0.9832 0.8810
O 2.0026 -1.8766 1.1997
C -0.2972 -1.7480 0.4215
C -1.5297 -0.8523 0.3344
C -1.7202 -0.1275 -0.9827
F -2.3893 -0.9876 -1.8661
C -0.4609 0.3201 -1.7041
H -0.0013 3.1912 1.8062
H 1.1672 1.7651 1.8152
H -0.6602 2.7106 -0.4505
H 1.2803 1.4846 -1.5631
H 1.9750 -0.6752 -0.9270
H 2.3722 0.4783 0.3232
H 0.6591 -0.4200 1.7788
H 1.6912 -2.4825 1.8750
H -0.4856 -2.5337 1.1575
H -0.0989 -2.2527 -0.5263
H -2.4384 -1.4306 0.5012
H -1.4832 -0.1050 1.1299
H -2.3941 0.7165 -0.8279
H -0.0359 -0.5552 -2.1978
H -0.7634 1.0072 -2.4959

**C=C[C@H]1C[C@H](O)CC[C@@H](F)C1, C9H15FO**

Frequencies (harmonic, cm-1): 68, 75, 92, 161, 205, 254, 268, 292, 319, 339, 364, 391, 458, 484, 500, 659, 677, 702, 767, 838, 857, 875, 922, 936, 945, 956, 999, 1022, 1030, 1055, 1085, 1107, 1130, 1146, 1167, 1213, 1227, 1257, 1281, 1284, 1313, 1323, 1344, 1366, 1378, 1391, 1400, 1406, 1410, 1424, 1450, 1463, 1474, 1480, 1493, 1496, 1691, 2999, 3022, 3032, 3046, 3051, 3061, 3065, 3074, 3083, 3094, 3112, 3127, 3142, 3234, 3833
Zero-point energy: 143.9 kcal/mol
Entropy at 298.15 K (vibrations below 60 cm^-1 counted as 60): 429.7 J/(mol K)
Rotational constants (GHz): 1.409, 0.921, 0.666

26
C9H15FO
C 0.7923 -0.4154 3.3174
C 0.2103 0.3586 2.4031
C 0.2180 0.0904 0.9271
C -1.2185 -0.0685 0.4062
C -1.3429 -0.9923 -0.8046
O -0.7206 -2.2538 -0.5553
C -0.7463 -0.4632 -2.0941
C 0.7063 0.0031 -2.0360
C 0.9134 1.3058 -1.2776
F -0.1452 2.1753 -1.5926
C 1.0168 1.1996 0.2343
H 1.3231 -1.3143 3.0308
H 0.7550 -0.1728 4.3695
H -0.3125 1.2571 2.7202
H 0.7290 -0.8612 0.7662
H -1.6552 0.9034 0.1641
H -1.8286 -0.4974 1.2064
H -2.4105 -1.1550 -0.9880
H -1.0886 -2.6169 0.2530
H -0.8229 -1.2639 -2.8303
H -1.3666 0.3599 -2.4466
H 1.3394 -0.7680 -1.5930
H 1.0515 0.1473 -3.0601
H 1.8086 1.8059 -1.6484
H 0.7253 2.1731 0.6369
H 2.0693 1.0632 0.4915

**C=C[C@H]1C[C@@H](O)CC[C@H](F)C1, C9H15FO**

Frequencies (harmonic, cm-1): 70, 88, 98, 132, 203, 239, 276, 290, 299, 351, 375, 411, 435, 472, 531, 583, 678, 703, 786, 845, 868, 893, 921, 937, 947, 964, 1018, 1025, 1035, 1055, 1090, 1100, 1123, 1142, 1175, 1211, 1228, 1254, 1274, 1281, 1302, 1317, 1324, 1361, 1371, 1384, 1400, 1407, 1411, 1420, 1446, 1464, 1475, 1485, 1494, 1508, 1693, 2999, 3020, 3023, 3040, 3046, 3061, 3065, 3068, 3084, 3096, 3110, 3126, 3145, 3236, 3832
Zero-point energy: 143.8 kcal/mol
Entropy at 298.15 K (vibrations below 60 cm^-1 counted as 60): 430.4 J/(mol K)
Rotational constants (GHz): 1.260, 0.929, 0.615

26
C9H15FO
C 2.9913 1.8010 -0.0720
C 2.3704 0.6490 0.1739
C 0.8852 0.4474 0.1159
C 0.5435 -0.6466 -0.9088
C -0.8130 -0.4996 -1.5921
O -1.2072 -1.7504 -2.1582
C -1.9459 -0.0636 -0.6799
C -1.9539 -0.7125 0.7020
C -1.1168 0.0340 1.7248
F -1.5725 1.3609 1.7602
C 0.3835 0.0662 1.5150
H 2.4349 2.6912 -0.3354
H 4.0667 1.8847 -0.0154
H 2.9580 -0.2263 0.4384
H 0.4286 1.3945 -0.1853
H 0.5674 -1.6206 -0.4121
H 1.3128 -0.6725 -1.6848
H -0.7255 0.2425 -2.3929
H -0.4794 -2.0842 -2.6871
H -2.8723 -0.2982 -1.2033
H -1.9202 1.0192 -0.5612
H -2.9754 -0.7364 1.0815
H -1.6156 -1.7495 0.6459
H -1.3152 -0.3714 2.7186
H 0.7794 -0.9231 1.7646
H 0.7911 0.7643 2.2479

**C=C[C@H]1C[C@@H](O)CC[C@@H](F)C1, C9H15FO**

Frequencies (harmonic, cm-1): 70, 78, 101, 140, 223, 227, 272, 280, 315, 339, 353, 422, 431, 462, 495, 548, 615, 692, 817, 826, 875, 924, 934, 936, 950, 1003, 1021, 1044, 1056, 1071, 1080, 1109, 1120, 1142, 1176, 1206, 1232, 1245, 1276, 1292, 1299, 1318, 1324, 1349, 1361, 1365, 1400, 1406, 1407, 1421, 1451, 1465, 1484, 1491, 1496, 1514, 1693, 2971, 3012, 3016, 3034, 3046, 3053, 3055, 3064, 3093, 3097, 3102, 3132, 3144, 3235, 3836
Zero-point energy: 143.7 kcal/mol
Entropy at 298.15 K (vibrations below 60 cm^-1 counted as 60): 432.6 J/(mol K)
Rotational constants (GHz): 1.131, 0.931, 0.565

26
C9H15FO
C 3.2426 0.6560 1.1125
C 2.1335 1.1019 0.5261
C 0.9297 0.2602 0.2217
C -0.2693 0.8023 1.0122
C -1.5140 -0.0732 1.0456
O -2.5726 0.6205 1.6991
C -2.0544 -0.4884 -0.3112
C -1.1687 -1.5224 -0.9987
C -0.0309 -0.9647 -1.8308
F -0.5350 -0.6252 -3.0933
C 0.6570 0.2757 -1.2912
H 3.3410 -0.3799 1.4107
H 4.0799 1.3107 1.3061
H 2.0660 2.1468 0.2360
H 1.1503 -0.7621 0.5473
H 0.0465 0.9759 2.0455
H -0.5514 1.7744 0.5971
H -1.2828 -0.9898 1.6048
H -2.2424 0.9599 2.5334
H -2.1991 0.3909 -0.9420
H -3.0427 -0.9127 -0.1362
H -0.7486 -2.1952 -0.2464
H -1.7592 -2.1471 -1.6685
H 0.7011 -1.7550 -2.0083
H 1.5920 0.4035 -1.8366
H 0.0314 1.1368 -1.5349

**C=C[C@H]1C[C@H](OC)[C@H](OC(=O)c2nnon2)[C@H]1COC=O, C12H15N3O6**

Frequencies (harmonic, cm-1): 6, 27, 29, 40, 51, 63, 66, 93, 116, 118, 138, 182, 198, 210, 214, 229, 262, 266, 308, 324, 339, 348, 362, 438, 464, 499, 535, 616, 633, 646, 659, 687, 721, 746, 793, 808, 821, 852, 878, 902, 945, 950, 962, 971, 988, 1022, 1031, 1033, 1043, 1044, 1056, 1088, 1092, 1133, 1142, 1164, 1187, 1194, 1201, 1211, 1226, 1237, 1263, 1271, 1301, 1308, 1324, 1333, 1341, 1356, 1367, 1384, 1401, 1405, 1410, 1416, 1467, 1480, 1488, 1488, 1505, 1512, 1518, 1561, 1691, 1790, 1807, 3008, 3043, 3061, 3064, 3067, 3070, 3076, 3082, 3091, 3114, 3121, 3142, 3145, 3156, 3236
Zero-point energy: 174.8 kcal/mol
Entropy at 298.15 K (vibrations below 60 cm^-1 counted as 60): 624.6 J/(mol K)
Rotational constants (GHz): 0.457, 0.179, 0.148

36
C12H15N3O6
C 1.2143 -3.0166 -2.7252
C 0.2664 -2.2701 -2.1593
C 0.5397 -1.0070 -1.4085
C -0.2452 0.2034 -1.9314
C -0.1547 1.2135 -0.7933
O 1.1458 1.7439 -0.6443
C 1.3983 2.8122 -1.5336
C -0.4277 0.3236 0.4194
O 0.1359 0.8142 1.6473
C -0.3517 1.9679 2.0820
O -1.2465 2.6010 1.5927
C 0.3619 2.4098 3.3105
N 0.0265 3.5655 3.9864
N 0.8005 3.6657 4.9616
O 1.6696 2.5554 4.9368
N 1.3551 1.7913 3.8773
C 0.2121 -1.0373 0.1164
C -0.6465 -2.1863 0.5915
O -1.9401 -2.0763 -0.0413
C -2.8278 -3.0050 0.3346
O -2.6220 -3.8852 1.1209
H 0.9719 -3.9175 -3.2698
H 2.2588 -2.7403 -2.6580
H -0.7716 -2.5725 -2.2459
H 1.6027 -0.7817 -1.4999
H -1.2919 -0.0689 -2.0893
H 0.1466 0.5886 -2.8712
H -0.8799 2.0256 -0.8729
H 2.4040 3.1653 -1.3270
H 0.6869 3.6261 -1.3702
H 1.3396 2.4958 -2.5777
H -1.5065 0.2365 0.5471
H 1.1454 -1.1014 0.6764
H -0.2101 -3.1495 0.3325
H -0.7848 -2.1516 1.6718
H -3.7746 -2.8381 -0.1865